Effects of one substituent (calculated, isolated molecules, 298.15 K, ±0.5 kcal/mol)

Bond dissociation enthalpy

| substituent | molecule | product | bond dissociation enthalpy (kcal/mol) |
| --- | --- | --- | --- |
| 2-hydroxyethyl | OCCC(Cl)CCO | [CH2]CO + OCC[CH]Cl | 89.2 |
| methyl | CC(Cl)CCO | C[CH]Cl + [CH2]CO | 89.0 |
| 2-oxopropyl | CC(=O)CC(Cl)CCO | CC(=O)C[CH]Cl + [CH2]CO | 90.0 |
| dimethylphosphino | CP(C)C(Cl)CCO | CP(C)[CH]Cl + [CH2]CO | 85.7 |
| carbamoyl | NC(=O)C(Cl)CCO | NC(=O)[CH]Cl + [CH2]CO | 85.9 |
| 4-(trifluoromethyl)phenyl | OCCC(Cl)c1ccc(C(F)(F)F)cc1 | [CH2]CO + FC(F)(F)c1ccc([CH]Cl)cc1 | 78.0 |

| substituent | molecule | product | bond dissociation enthalpy (kcal/mol) |
| --- | --- | --- | --- |
| acetamido | CC(=O)Nc1cccc(S(=O)(=O)NCC=O)c1 | CC(=O)Nc1cc[c]c(S(=O)(=O)NCC=O)c1 + [H] | 114.9 |
| aminomethyl | NCc1cccc(S(=O)(=O)NCC=O)c1 | NCc1cc[c]c(S(=O)(=O)NCC=O)c1 + [H] | 114.9 |
| isopropyl | CC(C)c1cccc(S(=O)(=O)NCC=O)c1 | CC(C)c1cc[c]c(S(=O)(=O)NCC=O)c1 + [H] | 114.6 |
| H | O=CCNS(=O)(=O)c1ccccc1 | O=CCNS(=O)(=O)c1[c]cccc1 + [H] | 114.5 |
| methoxy | COc1cccc(S(=O)(=O)NCC=O)c1 | COc1cc[c]c(S(=O)(=O)NCC=O)c1 + [H] | 114.6 |
| acetoxy | CC(=O)Oc1cccc(S(=O)(=O)NCC=O)c1 | CC(=O)Oc1cc[c]c(S(=O)(=O)NCC=O)c1 + [H] | 115.5 |
| methyl | Cc1cccc(S(=O)(=O)NCC=O)c1 | Cc1cc[c]c(S(=O)(=O)NCC=O)c1 + [H] | 114.5 |
| cyclopropyl | O=CCNS(=O)(=O)c1cccc(C2CC2)c1 | O=CCNS(=O)(=O)c1[c]ccc(C2CC2)c1 + [H] | 114.4 |
| acetyl | CC(=O)c1cccc(S(=O)(=O)NCC=O)c1 | CC(=O)c1cc[c]c(S(=O)(=O)NCC=O)c1 + [H] | 114.5 |
| dimethylamino | CN(C)c1cccc(S(=O)(=O)NCC=O)c1 | CN(C)c1cc[c]c(S(=O)(=O)NCC=O)c1 + [H] | 115.4 |
| ethynyl | C#Cc1cccc(S(=O)(=O)NCC=O)c1 | C#Cc1cc[c]c(S(=O)(=O)NCC=O)c1 + [H] | 114.8 |
| hydroxy | O=CCNS(=O)(=O)c1cccc(O)c1 | O=CCNS(=O)(=O)c1[c]ccc(O)c1 + [H] | 115.1 |
| amino | Nc1cccc(S(=O)(=O)NCC=O)c1 | Nc1cc[c]c(S(=O)(=O)NCC=O)c1 + [H] | 115.2 |
| carbamoyl | NC(=O)c1cccc(S(=O)(=O)NCC=O)c1 | NC(=O)c1cc[c]c(S(=O)(=O)NCC=O)c1 + [H] | 114.1 |
| bromo | O=CCNS(=O)(=O)c1cccc(Br)c1 | O=CCNS(=O)(=O)c1[c]ccc(Br)c1 + [H] | 114.8 |
| carboxy | O=CCNS(=O)(=O)c1cccc(C(=O)O)c1 | O=CCNS(=O)(=O)c1[c]ccc(C(=O)O)c1 + [H] | 114.8 |
| chloro | O=CCNS(=O)(=O)c1cccc(Cl)c1 | O=CCNS(=O)(=O)c1[c]ccc(Cl)c1 + [H] | 114.6 |
| nitro | O=CCNS(=O)(=O)c1cccc([N+](=O)[O-])c1 | O=CCNS(=O)(=O)c1[c]ccc([N+](=O)[O-])c1 + [H] | 115.2 |
| methoxycarbonyl | COC(=O)c1cccc(S(=O)(=O)NCC=O)c1 | COC(=O)c1cc[c]c(S(=O)(=O)NCC=O)c1 + [H] | 114.5 |
| fluoro | O=CCNS(=O)(=O)c1cccc(F)c1 | O=CCNS(=O)(=O)c1[c]ccc(F)c1 + [H] | 114.8 |
| trifluoromethyl | O=CCNS(=O)(=O)c1cccc(C(F)(F)F)c1 | O=CCNS(=O)(=O)c1[c]ccc(C(F)(F)F)c1 + [H] | 115.0 |
| ethyl | CCc1cccc(S(=O)(=O)NCC=O)c1 | CCc1cc[c]c(S(=O)(=O)NCC=O)c1 + [H] | 114.7 |
| hydroxymethyl | O=CCNS(=O)(=O)c1cccc(CO)c1 | O=CCNS(=O)(=O)c1[c]ccc(CO)c1 + [H] | 114.5 |
| methylsulfonyl | CS(=O)(=O)c1cccc(S(=O)(=O)NCC=O)c1 | CS(=O)(=O)c1cc[c]c(S(=O)(=O)NCC=O)c1 + [H] | 115.1 |
| methylthio | CSc1cccc(S(=O)(=O)NCC=O)c1 | CSc1cc[c]c(S(=O)(=O)NCC=O)c1 + [H] | 115.0 |
| vinyl | C=Cc1cccc(S(=O)(=O)NCC=O)c1 | C=Cc1cc[c]c(S(=O)(=O)NCC=O)c1 + [H] | 114.9 |
| mercapto | O=CCNS(=O)(=O)c1cccc(S)c1 | O=CCNS(=O)(=O)c1[c]ccc(S)c1 + [H] | 114.8 |
| cyano | N#Cc1cccc(S(=O)(=O)NCC=O)c1 | N#Cc1cc[c]c(S(=O)(=O)NCC=O)c1 + [H] | 115.0 |
| tert-butyl | CC(C)(C)c1cccc(S(=O)(=O)NCC=O)c1 | CC(C)(C)c1cc[c]c(S(=O)(=O)NCC=O)c1 + [H] | 114.6 |
| formyl | O=CCNS(=O)(=O)c1cccc(C=O)c1 | O=CCNS(=O)(=O)c1[c]ccc(C=O)c1 + [H] | 114.4 |

Hydrolysis of the C(=O)-O bond with O

| substituent | molecule | product | reaction enthalpy (kcal/mol) |
| --- | --- | --- | --- |
| fluoro | NCCOC(=O)CF | NCCO + O=C(O)CF | 3.2 |
| mercapto | NCCOC(=O)CS | NCCO + O=C(O)CS | 3.3 |
| fluoromethyl | NCCOC(=O)CCF | NCCO + O=C(O)CCF | 2.9 |
| nitrosooxy | NCCOC(=O)CON=O | NCCO + O=NOCC(=O)O | 3.0 |
| carboxy | NCCOC(=O)CC(=O)O | NCCO + O=C(O)CC(=O)O | 5.0 |
| phenyl | NCCOC(=O)Cc1ccccc1 | NCCO + O=C(O)Cc1ccccc1 | 3.9 |
| tert-butyl | CC(C)(C)CC(=O)OCCN | CC(C)(C)CC(=O)O + NCCO | 2.9 |
| methoxy | COCC(=O)OCCN | COCC(=O)O + NCCO | 2.6 |
| hydroxy | NCCOC(=O)CO | NCCO + O=C(O)CO | 3.0 |
| vinyl | C=CCC(=O)OCCN | C=CCC(=O)O + NCCO | 2.7 |
| bromo | NCCOC(=O)CBr | NCCO + O=C(O)CBr | 3.8 |
| formyl | NCCOC(=O)CC=O | NCCO + O=CCC(=O)O | 3.9 |
| isopropyl | CC(C)CC(=O)OCCN | CC(C)CC(=O)O + NCCO | 2.6 |
| dimethylamino | CN(C)CC(=O)OCCN | CN(C)CC(=O)O + NCCO | 1.6 |
| trimethylsilyl | C[Si](C)(C)CC(=O)OCCN | C[Si](C)(C)CC(=O)O + NCCO | 3.4 |
| aminomethyl | NCCOC(=O)CCN | NCCC(=O)O + NCCO | 2.7 |
| acetamido | CC(=O)NCC(=O)OCCN | CC(=O)NCC(=O)O + NCCO | 3.2 |
| H | CC(=O)OCCN | CC(=O)O + NCCO | 2.5 |
| cyclopropyl | NCCOC(=O)CC1CC1 | NCCO + O=C(O)CC1CC1 | 2.5 |
| methylthio | CSCC(=O)OCCN | CSCC(=O)O + NCCO | 3.7 |
| methyl | CCC(=O)OCCN | CCC(=O)O + NCCO | 2.5 |
| hydroxymethyl | NCCOC(=O)CCO | NCCO + O=C(O)CCO | 2.7 |
| ethynyl | C#CCC(=O)OCCN | C#CCC(=O)O + NCCO | 3.0 |
| acetyl | CC(=O)CC(=O)OCCN | CC(=O)CC(=O)O + NCCO | 2.7 |
| carbamoyl | NCCOC(=O)CC(N)=O | NC(=O)CC(=O)O + NCCO | 4.4 |
| cyano | N#CCC(=O)OCCN | N#CCC(=O)O + NCCO | 4.2 |
| ethyl | CCCC(=O)OCCN | CCCC(=O)O + NCCO | 2.5 |
| benzyl | NCCOC(=O)CCc1ccccc1 | NCCO + O=C(O)CCc1ccccc1 | 4.2 |
| methylsulfonyl | CS(=O)(=O)CC(=O)OCCN | CS(=O)(=O)CC(=O)O + NCCO | 5.2 |
| chloro | NCCOC(=O)CCl | NCCO + O=C(O)CCl | 3.1 |
| amino | NCCOC(=O)CN | NCC(=O)O + NCCO | 2.7 |
| trifluoromethyl | NCCOC(=O)CC(F)(F)F | NCCO + O=C(O)CC(F)(F)F | 3.2 |
| nitro | NCCOC(=O)C[N+](=O)[O-] | NCCO + O=C(O)C[N+](=O)[O-] | 4.3 |